## Bond lengths and angles, computed (isolated molecules, atoms numbered as in the SMILES, hydrogens last)

### C[C@H]1C[C@H](Cn2nnnc2OC(F)(F)F)[C@@H](NN)[C@](Cl)(B(O)O)C1

bond: length (Å)
- C1-C2: 1.527
- C2-C3: 1.528
- C3-C4: 1.527
- C4-C5: 1.525
- C5-N6: 1.455
- N6:N7: 1.351
- N7:N8: 1.289
- N8:N9: 1.364
- N9:C10: 1.304
- C10-O11: 1.349
- O11-C12: 1.373
- C12-F13: 1.318
- C12-F14: 1.319
- C12-F15: 1.319
- C4-C16: 1.528
- C16-N17: 1.463
- N17-N18: 1.430
- C16-C19: 1.528
- C19-Cl20: 1.828
- C19-B21: 1.598
- B21-O22: 1.362
- B21-O23: 1.354
- C19-C24: 1.535
- C24-C2: 1.534
- C10:N6: 1.334

angle: value (degrees)
- C1-C2-C3: 111.8
- C1-C2-C24: 114.8
- C3-C2-C24: 110.1
- C2-C3-C4: 112.4
- C3-C4-C5: 111.6
- C3-C4-C16: 109.6
- C5-C4-C16: 109.9
- C4-C5-N6: 111.3
- C5-N6-N7: 123.2
- C5-N6-C10: 130.2
- N7-N6-C10: 106.5
- N6-N7-N8: 106.9
- N7-N8-N9: 111.3
- N8-N9-C10: 104.1

### O=S(=O)(NC1CCCC1)c1ncco1

bond: length (Å)
- O1=S2: 1.421
- S2=O3: 1.421
- S2-N4: 1.607
- N4-C5: 1.479
- C5-C6: 1.524
- C6-C7: 1.539
- C7-C8: 1.549
- C8-C9: 1.536
- S2-C10: 1.776
- C10:N11: 1.291
- N11:C12: 1.391
- C12:C13: 1.350
- C13:O14: 1.366
- C9-C5: 1.524
- O14:C10: 1.344

angle: value (degrees)
- O1-S2-O3: 122.2
- O1-S2-N4: 109.0
- O1-S2-C10: 106.3
- O3-S2-N4: 108.1
- O3-S2-C10: 106.4
- N4-S2-C10: 103.2
- S2-N4-C5: 120.2
- N4-C5-C6: 108.0
- N4-C5-C9: 110.3
- C6-C5-C9: 102.5
- C5-C6-C7: 104.4
- C6-C7-C8: 105.5
- C7-C8-C9: 105.7
- C8-C9-C5: 104.1